# Geometry and vibrations, computed (isolated molecules, Å, at the energy minimum)

## CC(=O)c1cc(C(=O)[C@@H]2[C@H](C#N)NC[C@@H]2Cl)c2ocnc2c1, C15H12ClN3O3

Vibrational wavenumbers, cm⁻¹: 24, 30, 45, 52, 70, 104, 113, 129, 134, 148, 158, 180, 226, 253, 256, 291, 306, 323, 335, 362, 396, 424, 451, 474, 535, 539, 550, 594, 620, 620, 635, 664, 670, 713, 751, 778, 788, 818, 858, 880, 881, 920, 924, 932, 954, 964, 983, 988, 1000, 1028, 1048, 1056, 1083, 1087, 1126, 1128, 1150, 1205, 1226, 1232, 1236, 1258, 1266, 1298, 1313, 1315, 1334, 1353, 1370, 1376, 1389, 1399, 1440, 1446, 1478, 1488, 1504, 1523, 1576, 1652, 1658, 1742, 1751, 2280, 3034, 3048, 3062, 3114, 3116, 3118, 3161, 3169, 3214, 3223, 3278, 3543
Zero-point energy: 662 kJ/mol
Entropy at 298.15 K (vibrations below 60 cm^-1 counted as 60): 596.4 J/(mol K)
Rotational constants (GHz): 0.444, 0.187, 0.152

34
C15H12ClN3O3
H 1.799 -1.682 0.445
O 1.264 1.100 1.497
C -0.541 -0.057 0.541
C 1.871 -0.768 -1.475
H -1.241 -4.230 -0.911
C -2.473 -1.430 -0.079
N -2.695 -2.738 -0.528
C 3.389 -0.295 0.342
N 4.025 2.217 -0.124
C 0.909 0.210 0.754
H -2.541 3.639 0.763
C -1.457 0.955 0.835
C 3.346 -0.873 -1.906
H -1.050 1.887 1.200
C -1.101 -1.241 0.081
H -2.708 3.062 2.415
H 5.041 -0.917 -0.724
O -0.479 -2.410 -0.259
C -3.366 -0.412 0.203
C 1.931 -0.666 0.065
H -4.069 3.900 1.635
H 1.285 -1.623 -1.786
C -2.836 0.795 0.665
C -1.519 -3.236 -0.606
N 4.055 -1.133 -0.649
O -4.986 1.742 0.812
Cl 1.089 0.650 -2.234
H 3.692 -0.560 1.352
H 3.644 0.068 -2.374
H -4.433 -0.526 0.081
H 3.508 -1.686 -2.610
C -3.794 1.906 0.971
C -3.244 3.213 1.479
C 3.684 1.140 0.128

## CC(=O)c1cc(C(=O)[C@@H]2[C@H](Cl)CN[C@H]2C#N)c2ocnc2c1, C15H12ClN3O3

Vibrational wavenumbers, cm⁻¹: 18, 26, 36, 48, 79, 99, 105, 117, 134, 151, 178, 185, 222, 248, 253, 284, 305, 324, 355, 370, 375, 440, 461, 514, 536, 547, 567, 594, 617, 629, 642, 664, 671, 735, 754, 769, 784, 813, 844, 883, 900, 924, 925, 933, 938, 957, 969, 976, 985, 1014, 1048, 1051, 1081, 1084, 1108, 1129, 1138, 1200, 1210, 1231, 1246, 1255, 1260, 1268, 1305, 1312, 1338, 1350, 1369, 1384, 1394, 1400, 1438, 1478, 1484, 1488, 1495, 1502, 1577, 1649, 1657, 1743, 1752, 2291, 3041, 3047, 3078, 3114, 3118, 3145, 3153, 3169, 3216, 3223, 3279, 3534
Zero-point energy: 662 kJ/mol
Entropy at 298.15 K (vibrations below 60 cm^-1 counted as 60): 595.8 J/(mol K)
Rotational constants (GHz): 0.439, 0.168, 0.151

34
C15H12ClN3O3
C 0.160 -1.411 -1.351
H 0.474 2.162 0.725
C 0.971 -2.550 -1.354
C 2.030 -2.674 -0.453
C -1.460 3.081 0.265
C -1.086 1.325 1.912
C -0.558 1.847 0.564
H -0.656 -1.313 -2.052
H -0.901 3.214 2.899
H -0.317 0.861 2.519
N 3.209 -1.465 1.426
C -1.705 2.581 2.517
C -0.571 0.820 -0.556
H 2.655 -3.555 -0.466
O 1.860 0.343 1.393
N 0.090 5.178 -0.052
C 0.348 -0.350 -0.461
H -1.351 -3.501 -2.756
O 1.474 -4.637 -2.316
Cl -2.365 0.085 1.677
C 0.743 -3.669 -2.324
H -2.026 2.915 -0.649
H -2.402 2.370 3.322
H -0.314 -2.659 -3.900
O -1.315 0.935 -1.504
H 3.447 0.193 2.725
H -0.402 -4.435 -3.935
C 1.408 -0.509 0.424
C 2.936 -0.320 1.929
C -0.617 4.273 0.082
H -3.231 2.793 1.202
C -0.404 -3.560 -3.294
C 2.236 -1.632 0.434
N -2.360 3.265 1.409

## C=C/C=C(/CCO)C(=O)C(N)=O, C8H11NO3

Vibrational wavenumbers, cm⁻¹: 39, 46, 86, 116, 134, 154, 184, 210, 250, 285, 336, 344, 369, 420, 449, 487, 510, 545, 599, 623, 669, 678, 685, 835, 879, 922, 941, 947, 972, 1022, 1049, 1078, 1103, 1106, 1170, 1181, 1249, 1273, 1325, 1366, 1374, 1389, 1406, 1433, 1459, 1477, 1520, 1594, 1625, 1675, 1722, 1766, 3025, 3052, 3094, 3112, 3133, 3147, 3210, 3246, 3598, 3743, 3800
Zero-point energy: 486 kJ/mol
Entropy at 298.15 K (vibrations below 60 cm^-1 counted as 60): 466.9 J/(mol K)
Rotational constants (GHz): 1.262, 0.688, 0.526

23
C8H11NO3
H 0.577 2.415 -2.403
H 0.704 -1.421 1.989
H -2.086 -0.007 0.877
N -0.273 2.647 -1.921
C -0.704 1.838 -0.942
C -1.971 -1.481 -0.673
C 0.976 -0.719 1.207
H -0.830 3.438 -2.185
H -2.569 0.172 -1.488
H -1.413 -1.555 1.391
C -1.422 -0.820 0.584
O 1.290 0.632 -1.356
C 3.235 -0.803 2.105
O -2.035 -0.578 -1.766
C -0.021 -0.299 0.397
H 4.270 -0.496 2.113
H -1.314 -2.288 -0.995
C 0.276 0.673 -0.688
H 2.703 0.398 0.467
H -2.955 -1.907 -0.463
O -1.733 1.999 -0.308
H 2.923 -1.528 2.846
C 2.369 -0.311 1.209

## C[Si](C)(C)[C@@H]1CN[C@@H](F)C1, C7H16FNSi

Vibrational wavenumbers, cm⁻¹: 35, 46, 95, 135, 154, 155, 160, 169, 189, 200, 214, 290, 321, 412, 433, 519, 628, 655, 676, 700, 701, 748, 763, 793, 808, 860, 861, 867, 877, 942, 959, 972, 1006, 1042, 1090, 1167, 1186, 1221, 1265, 1288, 1290, 1296, 1305, 1312, 1343, 1367, 1410, 1458, 1460, 1460, 1464, 1471, 1472, 1477, 1487, 1538, 3025, 3025, 3026, 3028, 3035, 3055, 3063, 3107, 3108, 3109, 3109, 3111, 3112, 3115, 3132, 3598
Zero-point energy: 586 kJ/mol
Entropy at 298.15 K (vibrations below 60 cm^-1 counted as 60): 472.7 J/(mol K)
Rotational constants (GHz): 1.927, 0.655, 0.618

26
C7H16FNSi
H -1.425 -1.703 1.383
H -0.741 -0.774 -1.799
C 0.025 0.690 -0.346
F -0.733 2.429 -2.557
H 3.044 -0.473 -0.134
H 0.546 0.259 -2.446
N -2.159 1.360 -1.030
C 2.320 -1.278 -0.002
H 0.765 1.490 -0.430
C 1.103 0.108 2.441
H -1.974 0.946 -3.059
H -0.706 -2.512 -0.007
C -1.378 1.217 -2.191
H -2.820 2.120 -1.061
H 1.794 0.947 2.351
H -1.785 0.721 0.931
H 1.553 -0.624 3.114
H -1.111 2.310 0.575
C -0.311 0.229 -1.777
H 2.783 -2.043 0.624
C -1.296 1.318 0.159
H -0.077 -2.813 1.608
Si 0.741 -0.640 0.767
H 2.132 -1.721 -0.981
C -0.482 -2.042 0.951
H 0.192 0.477 2.916

## C[Si](C)(C)[C@@H]1CN[C@H](F)C1, C7H16FNSi

Vibrational wavenumbers, cm⁻¹: 27, 37, 109, 129, 142, 155, 167, 189, 200, 207, 220, 298, 333, 408, 464, 514, 632, 676, 689, 701, 703, 757, 763, 788, 813, 854, 861, 862, 881, 946, 961, 984, 1000, 1055, 1093, 1167, 1176, 1227, 1262, 1288, 1290, 1290, 1298, 1317, 1340, 1365, 1408, 1457, 1458, 1460, 1461, 1470, 1472, 1476, 1492, 1528, 2996, 3025, 3026, 3029, 3036, 3070, 3098, 3107, 3108, 3109, 3110, 3111, 3113, 3115, 3123, 3563
Zero-point energy: 587 kJ/mol
Entropy at 298.15 K (vibrations below 60 cm^-1 counted as 60): 469.0 J/(mol K)
Rotational constants (GHz): 1.832, 0.708, 0.671

26
C7H16FNSi
H 2.603 -1.167 -1.351
H 2.869 -0.508 0.262
C -0.091 -1.244 1.379
C 0.780 1.996 0.308
Si 0.830 0.466 -0.763
H -2.351 -0.605 -0.999
H 1.016 1.624 -2.950
C 0.329 0.899 -2.511
H -0.672 1.335 -2.537
H -3.312 -0.880 1.335
H -0.213 2.447 0.317
C -1.836 -0.372 -0.069
H 0.626 -0.612 1.901
H 0.324 0.015 -3.150
C -1.438 -1.124 2.077
F -1.466 0.127 2.755
H 0.270 -2.269 1.428
H -1.640 -1.861 2.849
C 2.553 -0.257 -0.752
H -1.930 0.704 0.118
C -0.365 -0.816 -0.087
H -0.299 -1.707 -0.717
H 1.047 1.773 1.342
H 3.277 0.450 -1.158
H 1.481 2.746 -0.063
N -2.389 -1.162 1.035

## N#Cc1nc(C(F)(F)F)n[nH]1, C4HF3N4

Vibrational wavenumbers, cm⁻¹: 25, 100, 115, 194, 214, 343, 392, 408, 478, 541, 566, 587, 611, 633, 725, 771, 785, 1001, 1066, 1156, 1214, 1236, 1245, 1295, 1399, 1459, 1554, 1567, 2305, 3651
Zero-point energy: 165 kJ/mol
Entropy at 298.15 K (vibrations below 60 cm^-1 counted as 60): 392.9 J/(mol K)
Rotational constants (GHz): 3.006, 0.627, 0.570

12
C4HF3N4
C 1.197 -0.806 -1.623
C -0.685 1.681 2.126
F 2.349 -1.234 -1.109
C -0.465 0.758 1.062
N -0.905 2.407 2.998
F 0.654 -1.801 -2.313
C 0.273 -0.341 -0.535
H -2.241 -0.419 1.150
N -1.349 -0.208 0.736
N 0.586 0.702 0.269
F 1.472 0.187 -2.464
N -0.887 -0.926 -0.295